## Computed effects of one substituent (gas phase, 298.15 K, machine-learned potential, ±3 kJ/mol)

### Bond dissociation enthalpy

substituent: molecule; product; bond dissociation enthalpy (kJ/mol)
benzyl: NC(Cc1ccccc1)C(=O)OCC1CC1; NC(Cc1ccccc1)C(=O)O[CH]C1CC1 + [H]; 401.7
carbamoyl: NC(=O)C(N)C(=O)OCC1CC1; NC(=O)C(N)C(=O)O[CH]C1CC1 + [H]; 402.1
carboxy: NC(C(=O)O)C(=O)OCC1CC1; NC(C(=O)O)C(=O)O[CH]C1CC1 + [H]; 403.0
mercapto: NC(S)C(=O)OCC1CC1; NC(S)C(=O)O[CH]C1CC1 + [H]; 403.1
H: NCC(=O)OCC1CC1; NCC(=O)O[CH]C1CC1 + [H]; 403.2
phenyl: NC(C(=O)OCC1CC1)c1ccccc1; NC(C(=O)O[CH]C1CC1)c1ccccc1 + [H]; 403.3
amino: NC(N)C(=O)OCC1CC1; NC(N)C(=O)O[CH]C1CC1 + [H]; 403.5
methyl: CC(N)C(=O)OCC1CC1; CC(N)C(=O)O[CH]C1CC1 + [H]; 403.9
cyclopropyl: NC(C(=O)OCC1CC1)C1CC1; NC(C(=O)O[CH]C1CC1)C1CC1 + [H]; 404.2
hydroxy: NC(O)C(=O)OCC1CC1; NC(O)C(=O)O[CH]C1CC1 + [H]; 404.4
fluoro: NC(F)C(=O)OCC1CC1; NC(F)C(=O)O[CH]C1CC1 + [H]; 404.4
acetoxy: CC(=O)OC(N)C(=O)OCC1CC1; CC(=O)OC(N)C(=O)O[CH]C1CC1 + [H]; 404.5
hydroxymethyl: NC(CO)C(=O)OCC1CC1; NC(CO)C(=O)O[CH]C1CC1 + [H]; 404.6
methoxy: COC(N)C(=O)OCC1CC1; COC(N)C(=O)O[CH]C1CC1 + [H]; 404.7
methoxycarbonyl: COC(=O)C(N)C(=O)OCC1CC1; COC(=O)C(N)C(=O)O[CH]C1CC1 + [H]; 404.7
ethynyl: C#CC(N)C(=O)OCC1CC1; C#CC(N)C(=O)O[CH]C1CC1 + [H]; 405.0
trifluoromethyl: NC(C(=O)OCC1CC1)C(F)(F)F; NC(C(=O)O[CH]C1CC1)C(F)(F)F + [H]; 405.0
tert-butyl: CC(C)(C)C(N)C(=O)OCC1CC1; CC(C)(C)C(N)C(=O)O[CH]C1CC1 + [H]; 405.6
dimethylamino: CN(C)C(N)C(=O)OCC1CC1; CN(C)C(N)C(=O)O[CH]C1CC1 + [H]; 405.8
formyl: NC(C=O)C(=O)OCC1CC1; NC(C=O)C(=O)O[CH]C1CC1 + [H]; 406.4
vinyl: C=CC(N)C(=O)OCC1CC1; C=CC(N)C(=O)O[CH]C1CC1 + [H]; 407.1
isopropyl: CC(C)C(N)C(=O)OCC1CC1; CC(C)C(N)C(=O)O[CH]C1CC1 + [H]; 407.1
acetyl: CC(=O)C(N)C(=O)OCC1CC1; CC(=O)C(N)C(=O)O[CH]C1CC1 + [H]; 407.5
ethyl: CCC(N)C(=O)OCC1CC1; CCC(N)C(=O)O[CH]C1CC1 + [H]; 407.9
aminomethyl: NCC(N)C(=O)OCC1CC1; NCC(N)C(=O)O[CH]C1CC1 + [H]; 408.2
chloro: NC(Cl)C(=O)OCC1CC1; NC(Cl)C(=O)O[CH]C1CC1 + [H]; 408.3
methylthio: CSC(N)C(=O)OCC1CC1; CSC(N)C(=O)O[CH]C1CC1 + [H]; 408.7
cyano: N#CC(N)C(=O)OCC1CC1; N#CC(N)C(=O)O[CH]C1CC1 + [H]; 409.0
nitro: NC(C(=O)OCC1CC1)[N+](=O)[O-]; NC(C(=O)O[CH]C1CC1)[N+](=O)[O-] + [H]; 409.2
methylsulfonyl: CS(=O)(=O)C(N)C(=O)OCC1CC1; CS(=O)(=O)C(N)C(=O)O[CH]C1CC1 + [H]; 410.0
bromo: NC(Br)C(=O)OCC1CC1; NC(Br)C(=O)O[CH]C1CC1 + [H]; 414.1
acetamido: CC(=O)NC(N)C(=O)OCC1CC1; CC(=O)NC(N)C(=O)O[CH]C1CC1 + [H]; 417.9

substituent: molecule; product; bond dissociation enthalpy (kJ/mol)
cyclobutyl: OCCC(O)CC1CCC1; [O]C(CCO)CC1CCC1 + [H]; 441.4
H: CC(O)CCO; CC([O])CCO + [H]; 444.9
dimethylamino: CN(C)CC(O)CCO; CN(C)CC([O])CCO + [H]; 449.6
bromo: OCCC(O)CBr; [O]C(CBr)CCO + [H]; 452.3
amino: NCC(O)CCO; NCC([O])CCO + [H]; 453.8
methoxycarbonyl: COC(=O)CC(O)CCO; COC(=O)CC([O])CCO + [H]; 454.2
acetoxy: CC(=O)OCC(O)CCO; CC(=O)OCC([O])CCO + [H]; 454.6

### Proton affinity

substituent: molecule; product; proton affinity (kJ/mol)
acetyl: CC(=O)c1cccc(C(=O)NCC(N)=O)c1; CC(=O)c1cccc(C(=[OH+])NCC(N)=O)c1; 899.6
cyano: N#Cc1cccc(C(=O)NCC(N)=O)c1; N#Cc1cccc(C(=[OH+])NCC(N)=O)c1; 904.3
nitro: NC(=O)CNC(=O)c1cccc([N+](=O)[O-])c1; NC(=O)CNC(=[OH+])c1cccc([N+](=O)[O-])c1; 908.4
trifluoromethyl: NC(=O)CNC(=O)c1cccc(C(F)(F)F)c1; NC(=O)CNC(=[OH+])c1cccc(C(F)(F)F)c1; 916.7
methylsulfonyl: CS(=O)(=O)c1cccc(C(=O)NCC(N)=O)c1; CS(=O)(=O)c1cccc(C(=[OH+])NCC(N)=O)c1; 919.1
hydroxy: NC(=O)CNC(=O)c1cccc(O)c1; NC(=O)CNC(=[OH+])c1cccc(O)c1; 919.8
carboxy: NC(=O)CNC(=O)c1cccc(C(=O)O)c1; NC(=O)CNC(=[OH+])c1cccc(C(=O)O)c1; 921.4
fluoro: NC(=O)CNC(=O)c1cccc(F)c1; NC(=O)CNC(=[OH+])c1cccc(F)c1; 922.5
methylthio: CSc1cccc(C(=O)NCC(N)=O)c1; CSc1cccc(C(=[OH+])NCC(N)=O)c1; 922.5
chloro: NC(=O)CNC(=O)c1cccc(Cl)c1; NC(=O)CNC(=[OH+])c1cccc(Cl)c1; 923.0
bromo: NC(=O)CNC(=O)c1cccc(Br)c1; NC(=O)CNC(=[OH+])c1cccc(Br)c1; 923.3
formyl: NC(=O)CNC(=O)c1cccc(C=O)c1; NC(=O)CNC(=[OH+])c1cccc(C=O)c1; 923.7
methyl: Cc1cccc(C(=O)NCC(N)=O)c1; Cc1cccc(C(=[OH+])NCC(N)=O)c1; 925.4
ethynyl: C#Cc1cccc(C(=O)NCC(N)=O)c1; C#Cc1cccc(C(=[OH+])NCC(N)=O)c1; 929.2
mercapto: NC(=O)CNC(=O)c1cccc(S)c1; NC(=O)CNC(=[OH+])c1cccc(S)c1; 929.6
methoxycarbonyl: COC(=O)c1cccc(C(=O)NCC(N)=O)c1; COC(=O)c1cccc(C(=[OH+])NCC(N)=O)c1; 933.0
H: NC(=O)CNC(=O)c1ccccc1; NC(=O)CNC(=[OH+])c1ccccc1; 933.4
vinyl: C=Cc1cccc(C(=O)NCC(N)=O)c1; C=Cc1cccc(C(=[OH+])NCC(N)=O)c1; 933.9
carbamoyl: NC(=O)CNC(=O)c1cccc(C(N)=O)c1; NC(=O)CNC(=[OH+])c1cccc(C(N)=O)c1; 934.3
cyclopropyl: NC(=O)CNC(=O)c1cccc(C2CC2)c1; NC(=O)CNC(=[OH+])c1cccc(C2CC2)c1; 934.7
methoxy: COc1cccc(C(=O)NCC(N)=O)c1; COc1cccc(C(=[OH+])NCC(N)=O)c1; 937.4
ethyl: CCc1cccc(C(=O)NCC(N)=O)c1; CCc1cccc(C(=[OH+])NCC(N)=O)c1; 938.6
acetamido: CC(=O)Nc1cccc(C(=O)NCC(N)=O)c1; CC(=O)Nc1cccc(C(=[OH+])NCC(N)=O)c1; 939.0
dimethylamino: CN(C)c1cccc(C(=O)NCC(N)=O)c1; CN(C)c1cccc(C(=[OH+])NCC(N)=O)c1; 939.4
acetoxy: CC(=O)Oc1cccc(C(=O)NCC(N)=O)c1; CC(=O)Oc1cccc(C(=[OH+])NCC(N)=O)c1; 939.4
isopropyl: CC(C)c1cccc(C(=O)NCC(N)=O)c1; CC(C)c1cccc(C(=[OH+])NCC(N)=O)c1; 940.0
aminomethyl: NCc1cccc(C(=O)NCC(N)=O)c1; NCc1cccc(C(=[OH+])NCC(N)=O)c1; 941.4
tert-butyl: CC(C)(C)c1cccc(C(=O)NCC(N)=O)c1; CC(C)(C)c1cccc(C(=[OH+])NCC(N)=O)c1; 941.9
amino: NC(=O)CNC(=O)c1cccc(N)c1; NC(=O)CNC(=[OH+])c1cccc(N)c1; 943.2
hydroxymethyl: NC(=O)CNC(=O)c1cccc(CO)c1; NC(=O)CNC(=[OH+])c1cccc(CO)c1; 945.3